Conformers of C[C@H](N)CC=O (calculated, gas phase, atoms numbered as in the SMILES, hydrogens last, ±0.004 eV)

| conformer | shape | relative energy (eV) |
| --- | --- | --- |
| 1 | C1-C2-N3-H11 53°; C1-C2-C4-C5 -176°; C2-C4-C5-O6 1° | 0.000 |
| 2 | C1-C2-N3-H11 55°; C1-C2-C4-C5 -70°; C2-C4-C5-O6 -5° | 0.074 |
| 3 | C1-C2-N3-H11 -61°; C1-C2-C4-C5 -179°; C2-C4-C5-O6 -140° | 0.076 |
| 4 | C1-C2-N3-H11 175°; C1-C2-C4-C5 65°; C2-C4-C5-O6 5° | 0.100 |
| 5 | C1-C2-N3-H11 180°; C1-C2-C4-C5 -70°; C2-C4-C5-O6 -5° | 0.105 |